Conformers, calculated (isolated molecules, atoms numbered as in the SMILES, hydrogens last, ±0.1 kcal/mol)

**C[C@H](c1ccc2nccnc2c1)C1CCC1**

conformer	shape	relative energy (kcal/mol)
1	C1-C2-C3-C4 -57°; C1-C2-C13-C14 -171°	0.00
2	C1-C2-C3-C4 -60°; C1-C2-C13-C14 -73°	1.02
3	C1-C2-C3-C4 145°; C1-C2-C13-C14 66°	1.12
4	C1-C2-C3-C4 -53°; C1-C2-C13-C14 -53°	1.82
5	C1-C2-C3-C4 138°; C1-C2-C13-C14 -53°	1.92

**COC(=O)c1c(C(F)(F)F)cc(Cl)c(C(F)(F)F)c1S**

conformer	shape	relative energy (kcal/mol)
1	C1-O2-C3-O4 -4°; O2-C3-C5-C6 -63°; C5-C6-C7-F8 88°; C12-C14-C15-F16 171°; C14-C19-S20-H25 -159°	0.00
2	C1-O2-C3-O4 -3°; O2-C3-C5-C6 -64°; C5-C6-C7-F8 -35°; C12-C14-C15-F16 -102°; C14-C19-S20-H25 -151°	0.28
3	C1-O2-C3-O4 -2°; O2-C3-C5-C6 -107°; C5-C6-C7-F8 -81°; C12-C14-C15-F16 -18°; C14-C19-S20-H25 148°	1.79

**C=CCNc1cccc(Cl)c1**

conformer	shape	relative energy (kcal/mol)
1	C1-C2-C3-N4 2°; C2-C3-N4-C5 88°; C3-N4-C5-C6 161°	0.00
2	C1-C2-C3-N4 120°; C2-C3-N4-C5 -178°; C3-N4-C5-C6 165°	0.06
3	C1-C2-C3-N4 -1°; C2-C3-N4-C5 -70°; C3-N4-C5-C6 168°	0.06
4	C1-C2-C3-N4 2°; C2-C3-N4-C5 89°; C3-N4-C5-C6 -21°	0.12
5	C1-C2-C3-N4 -120°; C2-C3-N4-C5 178°; C3-N4-C5-C6 18°	0.20

**CS(=O)(=O)[SiH2]OC[C@H]1CO1**

conformer	shape	relative energy (kcal/mol)
1	C1-S2-Si5-O6 61°; S2-Si5-O6-C7 53°; Si5-O6-C7-C8 -129°; O6-C7-C8-C9 -22°	0.00
2	C1-S2-Si5-O6 -59°; S2-Si5-O6-C7 -51°; Si5-O6-C7-C8 133°; O6-C7-C8-C9 -142°	0.01
3	C1-S2-Si5-O6 -122°; S2-Si5-O6-C7 40°; Si5-O6-C7-C8 58°; O6-C7-C8-C9 -121°	0.11
4	C1-S2-Si5-O6 112°; S2-Si5-O6-C7 -81°; Si5-O6-C7-C8 57°; O6-C7-C8-C9 -146°	0.84
5	C1-S2-Si5-O6 49°; S2-Si5-O6-C7 74°; Si5-O6-C7-C8 -85°; O6-C7-C8-C9 -136°	1.03

**COc1ccc(C(=O)/C=C/[C@H](O)C(F)F)cc1**

conformer	shape	relative energy (kcal/mol)
1	C1-O2-C3-C4 1°; C5-C6-C7-O8 -171°; C6-C7-C9-C10 -173°; C9-C10-C11-O12 0°; C10-C11-O12-H26 178°	0.00
2	C1-O2-C3-C4 0°; C5-C6-C7-O8 -12°; C6-C7-C9-C10 169°; C9-C10-C11-O12 -1°; C10-C11-O12-H26 179°	0.07
3	C1-O2-C3-C4 1°; C5-C6-C7-O8 8°; C6-C7-C9-C10 -170°; C9-C10-C11-O12 -7°; C10-C11-O12-H26 -62°	1.17
4	C1-O2-C3-C4 -180°; C5-C6-C7-O8 -5°; C6-C7-C9-C10 178°; C9-C10-C11-O12 -140°; C10-C11-O12-H26 -178°	1.63
5	C1-O2-C3-C4 -179°; C5-C6-C7-O8 170°; C6-C7-C9-C10 176°; C9-C10-C11-O12 -140°; C10-C11-O12-H26 -178°	1.64

**COc1ccc(C(=O)/C=C\[C@H](O)C(F)F)cc1**

conformer	shape	relative energy (kcal/mol)
1	C1-O2-C3-C4 0°; C5-C6-C7-O8 -168°; C6-C7-C9-C10 -156°; C9-C10-C11-O12 -75°; C10-C11-O12-H26 69°; hydrogen bond O12-H···O8 1.93 Å	0.00
2	C1-O2-C3-C4 179°; C5-C6-C7-O8 -168°; C6-C7-C9-C10 -156°; C9-C10-C11-O12 -74°; C10-C11-O12-H26 69°; hydrogen bond O12-H···O8 1.93 Å	0.04
3	C1-O2-C3-C4 0°; C5-C6-C7-O8 -168°; C6-C7-C9-C10 -155°; C9-C10-C11-O12 -76°; C10-C11-O12-H26 70°; hydrogen bond O12-H···O8 1.95 Å	0.66
4	C1-O2-C3-C4 1°; C5-C6-C7-O8 -167°; C6-C7-C9-C10 -152°; C9-C10-C11-O12 -76°; C10-C11-O12-H26 70°; hydrogen bond O12-H···O8 1.96 Å	0.66
5	C1-O2-C3-C4 -180°; C5-C6-C7-O8 -168°; C6-C7-C9-C10 -155°; C9-C10-C11-O12 -75°; C10-C11-O12-H26 70°; hydrogen bond O12-H···O8 1.95 Å	0.68